Relaxed molecules: calculated positions (bohr); atoms in the order of the SMILES, hydrogens last

**C=C[C@@H](O/C=C/C(C)=O)C(=O)OC**

atom  x (bohr)  y (bohr)  z (bohr)
C1    -1.808    -6.959    -0.358
C2    -1.769    -5.123    1.353
C3    -0.489    -2.620    0.986
O4    0.726     -2.578    -1.388
C5    2.243     -0.596    -1.843
C6    2.778     1.346     -0.302
C7    4.532     3.326     -1.207
C8    5.134     5.385     0.665
O9    5.444     3.307     -3.316
C10   -2.467    -0.535    1.258
O11   -3.031    0.353     3.278
O12   -3.527    0.065     -0.934
C13   -5.446    1.971     -0.769
H14   -0.883    -6.747    -2.162
H15   -2.778    -8.713    0.031
H16   -2.703    -5.333    3.162
H17   0.888     -2.314    2.495
H18   3.074     -0.690    -3.705
H19   1.999     1.533     1.575
H20   6.387     6.763     -0.193
H21   6.027     4.564     2.333
H22   3.398     6.299     1.292
H23   -6.950    1.356     0.487
H24   -6.140    2.212     -2.679
H25   -4.640    3.721     -0.059

Bonds of each atom but hydrogen, with their lengths:
C1: C2 2.510, H14 2.038, H15 2.042
C2: C1 2.510, C3 2.835, H16 2.047
C3: C2 2.835, O4 2.667, C10 2.887, H17 2.066
O4: C3 2.667, C5 2.537
C5: O4 2.537, C6 2.536, H18 2.041
C6: C5 2.536, C7 2.796, H19 2.041
C7: C6 2.796, C8 2.847, O9 2.298
C8: C7 2.847, H20 2.051, H21 2.062, H22 2.060
O9: C7 2.298
C10: C3 2.887, O11 2.278, O12 2.508
O11: C10 2.278
O12: C10 2.508, C13 2.710
C13: O12 2.710, H23 2.054, H24 2.046, H25 2.053

Angles: C1–C2–C3 124°, C2–C3–O4 110°, C2–C3–C10 108°, O4–C3–C10 113°, C3–O4–C5 116°, O4–C5–C6 128°, C5–C6–C7 119°, C6–C7–C8 116°, C6–C7–O9 123°, C8–C7–O9 122°, C3–C10–O11 122°, C3–C10–O12 112°, O11–C10–O12 125°, C10–O12–C13 114°

**O=[N+]([O-])C(=S)Cc1ccc([N+](=O)[O-])cc1**

atom  x (bohr)  y (bohr)  z (bohr)
O1    4.523     4.079     -2.343
N2    2.320     4.693     -2.202
O3    0.852     4.970     -3.966
C4    1.217     5.170     0.381
S5    2.730     6.908     2.330
C6    -1.274    3.859     0.709
C7    -0.955    1.027     0.507
C8    -0.082    -0.337    2.589
C9    0.251     -2.932    2.443
C10   -0.297    -4.130    0.178
N11   0.035     -6.881    0.009
O12   0.790     -7.981    1.893
O13   -0.467    -7.895    -2.004
C14   -1.152    -2.830    -1.927
C15   -1.477    -0.233    -1.747
H16   -2.006    4.381     2.554
H17   -2.561    4.534     -0.747
H18   0.335     0.640     4.336
H19   0.912     -4.023    4.029
H20   -1.552    -3.844    -3.648
H21   -2.136    0.822     -3.369

Bonds of each atom but hydrogen, with their lengths:
O1: N2 2.291
N2: O1 2.291, O3 2.312, C4 2.849
O3: N2 2.312
C4: N2 2.849, S5 3.018, C6 2.834
S5: C4 3.018
C6: C4 2.834, C7 2.857, H16 2.052, H17 2.057
C7: C6 2.857, C8 2.638, C15 2.635
C8: C7 2.638, C9 2.620, H18 2.045
C9: C8 2.620, C10 2.620, H19 2.035
C10: C9 2.620, N11 2.776, C14 2.618
N11: C10 2.776, O12 2.309, O13 2.309
O12: N11 2.309
O13: N11 2.309
C14: C10 2.618, C15 2.623, H20 2.037
C15: C7 2.635, C14 2.623, H21 2.044

Angles: O1–N2–O3 127°, O1–N2–C4 118°, O3–N2–C4 115°, N2–C4–S5 119°, N2–C4–C6 112°, S5–C4–C6 129°, C4–C6–C7 111°, C6–C7–C8 120°, C6–C7–C15 121°, C8–C7–C15 120°, C7–C8–C9 121°, C8–C9–C10 118°, C9–C10–N11 119°, C9–C10–C14 122°, N11–C10–C14 119°, C10–N11–O12 117°, C10–N11–O13 118°, O12–N11–O13 125°, C10–C14–C15 118°, C7–C15–C14 121°

**OCC[C@@H](O)[C@H](O)C1CCC1**

atom  x (bohr)  y (bohr)  z (bohr)
O1    3.467     3.885     5.547
C2    1.942     1.820     6.282
C3    1.780     -0.222    4.263
C4    0.211     0.575     1.985
O5    1.134     2.867     0.906
C6    0.098     -1.468    -0.056
O7    2.484     -1.587    -1.320
C8    -1.913    -0.973    -2.023
C9    -2.237    -2.872    -4.214
C10   -2.916    -0.615    -5.936
C11   -1.567    1.127     -4.026
H12   2.887     4.372     3.891
H13   2.790     1.052     7.992
H14   0.029     2.454     6.767
H15   3.702     -0.710    3.675
H16   0.921     -1.913    5.082
H17   -1.710    0.983     2.620
H18   2.412     2.362     -0.295
H19   -0.306    -3.286    0.848
H20   3.658     -2.467    -0.259
H21   -3.718    -0.717    -1.051
H22   -0.415    -3.674    -4.734
H23   -3.617    -4.379    -3.985
H24   -4.946    -0.277    -5.953
H25   -2.221    -0.643    -7.870
H26   0.422     1.339     -4.511
H27   -2.374    2.974     -3.625

Bonds of each atom but hydrogen, with their lengths:
O1: C2 2.670, H12 1.821
C2: O1 2.670, C3 2.876, H13 2.057, H14 2.073
C3: C2 2.876, C4 2.879, H15 2.068, H16 2.066
C4: C3 2.879, O5 2.696, C6 2.890, H17 2.064
O5: C4 2.696, H18 1.825
C6: C4 2.890, O7 2.703, C8 2.856, H19 2.070
O7: C6 2.703, H20 1.811
C8: C6 2.856, C9 2.917, C11 2.923, H21 2.066
C9: C8 2.917, C10 2.919, H22 2.057, H23 2.056
C10: C9 2.919, C11 2.916, H24 2.058, H25 2.055
C11: C8 2.923, C10 2.916, H26 2.058, H27 2.055

Angles: O1–C2–C3 113°, C2–C3–C4 113°, C3–C4–O5 111°, C3–C4–C6 113°, O5–C4–C6 109°, C4–C6–O7 109°, C4–C6–C8 113°, O7–C6–C8 108°, C6–C8–C9 119°, C6–C8–C11 121°, C9–C8–C11 88°, C8–C9–C10 88°, C9–C10–C11 88°, C8–C11–C10 88°

**C=C(/C=C\O)c1ccc(F)cc1**

atom  x (bohr)  y (bohr)  z (bohr)
C1    -0.004    -0.989    4.123
C2    0.114     -1.389    1.614
C3    -0.196    -3.920    0.504
C4    -1.977    -5.584    1.193
O5    -3.759    -5.252    2.992
C6    0.530     0.733     -0.165
C7    -0.594    0.715     -2.554
C8    -0.269    2.716     -4.221
C9    1.224     4.728     -3.476
F10   1.561     6.666     -5.080
C11   2.405     4.799     -1.146
C12   2.050     2.788     0.499
H13   -0.129    -2.549    5.439
H14   0.097     0.897     4.902
H15   1.010     -4.442    -1.057
H16   -2.158    -7.399    0.279
H17   -3.580    -3.565    3.661
H18   -1.765    -0.870    -3.098
H19   -1.149    2.735     -6.061
H20   3.588     6.388     -0.660
H21   2.999     2.793     2.308

Bonds of each atom but hydrogen, with their lengths:
C1: C2 2.543, H13 2.045, H14 2.043
C2: C1 2.543, C3 2.781, C6 2.800
C3: C2 2.781, C4 2.533, H15 2.041
C4: C3 2.533, O5 2.554, H16 2.040
O5: C4 2.554, H17 1.824
C6: C2 2.800, C7 2.640, C12 2.641
C7: C6 2.640, C8 2.625, H18 2.044
C8: C7 2.625, C9 2.614, H19 2.040
C9: C8 2.614, F10 2.538, C11 2.613
F10: C9 2.538
C11: C9 2.613, C12 2.622, H20 2.040
C12: C6 2.641, C11 2.622, H21 2.043

Angles: C1–C2–C3 122°, C1–C2–C6 121°, C3–C2–C6 117°, C2–C3–C4 125°, C3–C4–O5 127°, C2–C6–C7 120°, C2–C6–C12 121°, C7–C6–C12 119°, C6–C7–C8 121°, C7–C8–C9 118°, C8–C9–F10 119°, C8–C9–C11 122°, F10–C9–C11 119°, C9–C11–C12 119°, C6–C12–C11 121°

**C=C/C=C\N(C)CC(F)(F)F**

atom  x (bohr)  y (bohr)  z (bohr)
C1    5.237     -2.995    3.635
C2    3.587     -1.721    2.195
C3    1.374     -2.901    1.082
C4    -0.438    -1.972    -0.458
N5    -0.662    0.326     -1.672
C6    1.282     2.241     -1.542
C7    -3.125    1.080     -2.495
C8    -4.699    2.374     -0.473
F9    -5.089    0.875     1.515
F10   -3.585    4.480     0.376
F11   -6.960    3.028     -1.398
H12   4.996     -4.992    4.006
H13   6.851     -2.067    4.468
H14   3.914     0.272     1.901
H15   1.098     -4.862    1.597
H16   -1.988    -3.230    -0.911
H17   1.353     3.207     0.282
H18   0.918     3.645     -2.999
H19   3.109     1.374     -1.914
H20   -2.978    2.398     -4.071
H21   -4.199    -0.561    -3.119

Bonds of each atom but hydrogen, with their lengths:
C1: C2 2.534, H12 2.045, H13 2.040
C2: C1 2.534, C3 2.744, H14 2.041
C3: C2 2.744, C4 2.553, H15 2.046
C4: C3 2.553, N5 2.609, H16 2.047
N5: C4 2.609, C6 2.732, C7 2.704
C6: N5 2.732, H17 2.065, H18 2.056, H19 2.056
C7: N5 2.704, C8 2.871, H20 2.060, H21 2.058
C8: C7 2.871, F9 2.520, F10 2.529, F11 2.529
F9: C8 2.520
F10: C8 2.529
F11: C8 2.529

Angles: C1–C2–C3 123°, C2–C3–C4 131°, C3–C4–N5 131°, C4–N5–C6 122°, C4–N5–C7 118°, C6–N5–C7 118°, N5–C7–C8 114°, C7–C8–F9 112°, C7–C8–F10 112°, C7–C8–F11 110°, F9–C8–F10 107°, F9–C8–F11 108°, F10–C8–F11 108°

**C=C/C=C\C(C)C**

atom  x (bohr)  y (bohr)  z (bohr)
C1    4.974     3.940     1.657
C2    3.091     2.517     0.744
C3    1.650     0.771     2.303
C4    -0.265    -0.705    1.539
C5    -1.366    -0.908    -1.062
C6    -4.146    -0.129    -1.016
C7    -1.096    -3.611    -2.042
H8    5.504     3.840     3.630
H9    6.015     5.225     0.465
H10   2.613     2.666     -1.238
H11   2.209     0.684     4.273
H12   -1.153    -1.913    2.942
H13   -0.358    0.352     -2.342
H14   -5.208    -1.339    0.274
H15   -4.362    1.818     -0.386
H16   -4.986    -0.309    -2.890
H17   0.881     -4.173    -2.149
H18   -2.066    -4.927    -0.784
H19   -1.931    -3.795    -3.917

Bonds of each atom but hydrogen, with their lengths:
C1: C2 2.531, H8 2.045, H9 2.039
C2: C1 2.531, C3 2.749, H10 2.044
C3: C2 2.749, C4 2.536, H11 2.050
C4: C3 2.536, C5 2.832, H12 2.053
C5: C4 2.832, C6 2.887, C7 2.888, H13 2.060
C6: C5 2.887, H14 2.063, H15 2.058, H16 2.062
C7: C5 2.888, H17 2.058, H18 2.063, H19 2.061

Angles: C1–C2–C3 123°, C2–C3–C4 126°, C3–C4–C5 128°, C4–C5–C6 110°, C4–C5–C7 110°, C6–C5–C7 110°